## Isomers (computed, gas phase, 298.15 K)

### C6H8F2O3 (±0.9 kJ/mol)

| isomer | enthalpy above the lowest of these (kJ/mol) |
| --- | --- |
| O=C(O)[C@@H](C[C@@H]1CO1)C(F)F | 2.3 |
| O=C(O)[C@@H](C[C@H]1CO1)C(F)F | 0.0 |

### C10H14O2 (±0.9 kJ/mol)

| isomer | enthalpy above the lowest of these (kJ/mol) |
| --- | --- |
| C=CC/C(=C\C(=O)OC)C1CC1 | 0.0 |
| C=CC/C(=C/C(=O)OC)C1CC1 | 1.4 |

### C11H22N2O3S3 (±3 kJ/mol)

| isomer | enthalpy above the lowest of these (kJ/mol) |
| --- | --- |
| NS(=O)(=O)[C@@]1(CS[C@@H]2CCCNCC2)CCOCS1 | 157.6 |
| CS[C@@]1(NC(C)=O)CC[C@H](S(N)(=O)=O)C[C@]1(C)SC | 0.0 |